**Electron affinities of radicals (calculated, gas phase, 298.15 K, machine-learned potential, ±0.4 kcal/mol)**

radical        anion           electron affinity (kcal/mol)
C1CC2C[N]CC12  C1CC2C[N-]CC12  18.7